Conformers (calculated, gas phase, atoms numbered as in the SMILES, hydrogens last, ±0.4 kJ/mol):

**C=CCCNC(=O)CCc1ccccc1**

| conformer | shape | relative energy (kJ/mol) |
| --- | --- | --- |
| 1 | C1-C2-C3-C4 -104°; C2-C3-C4-N5 63°; C3-C4-N5-C6 94°; C4-N5-C6-O7 11°; N5-C6-C8-C9 133° | 0.00 |
| 2 | C1-C2-C3-C4 -118°; C2-C3-C4-N5 58°; C3-C4-N5-C6 -176°; C4-N5-C6-O7 -12°; N5-C6-C8-C9 -107° | 4.42 |
| 3 | C1-C2-C3-C4 -8°; C2-C3-C4-N5 -64°; C3-C4-N5-C6 -168°; C4-N5-C6-O7 10°; N5-C6-C8-C9 113° | 6.41 |
| 4 | C1-C2-C3-C4 -114°; C2-C3-C4-N5 -176°; C3-C4-N5-C6 -78°; C4-N5-C6-O7 -6°; N5-C6-C8-C9 -120° | 8.67 |
| 5 | C1-C2-C3-C4 -112°; C2-C3-C4-N5 65°; C3-C4-N5-C6 87°; C4-N5-C6-O7 4°; N5-C6-C8-C9 -124° | 8.92 |

**C=CCCNC(=O)CN(C)C**

| conformer | shape | relative energy (kJ/mol) |
| --- | --- | --- |
| 1 | C1-C2-C3-C4 -126°; C2-C3-C4-N5 59°; C3-C4-N5-C6 -98°; C4-N5-C6-O7 -4°; N5-C6-C8-N9 -27° | 0.00 |
| 2 | C1-C2-C3-C4 115°; C2-C3-C4-N5 -64°; C3-C4-N5-C6 -106°; C4-N5-C6-O7 -6°; N5-C6-C8-N9 -28° | 0.15 |
| 3 | C1-C2-C3-C4 -115°; C2-C3-C4-N5 -176°; C3-C4-N5-C6 82°; C4-N5-C6-O7 5°; N5-C6-C8-N9 28° | 2.60 |
| 4 | C1-C2-C3-C4 -118°; C2-C3-C4-N5 -63°; C3-C4-N5-C6 -87°; C4-N5-C6-O7 -4°; N5-C6-C8-N9 -30° | 2.79 |
| 5 | C1-C2-C3-C4 -115°; C2-C3-C4-N5 -179°; C3-C4-N5-C6 -81°; C4-N5-C6-O7 -5°; N5-C6-C8-N9 -28° | 3.61 |

**C=CCCNC(=O)COC(F)(F)F**

| conformer | shape | relative energy (kJ/mol) |
| --- | --- | --- |
| 1 | C1-C2-C3-C4 -111°; C2-C3-C4-N5 61°; C3-C4-N5-C6 142°; C4-N5-C6-O7 0°; N5-C6-C8-O9 3° | 0.00 |
| 2 | C1-C2-C3-C4 106°; C2-C3-C4-N5 -64°; C3-C4-N5-C6 -93°; C4-N5-C6-O7 -8°; N5-C6-C8-O9 -2° | 1.14 |
| 3 | C1-C2-C3-C4 -115°; C2-C3-C4-N5 -62°; C3-C4-N5-C6 -84°; C4-N5-C6-O7 -3°; N5-C6-C8-O9 -5° | 3.11 |
| 4 | C1-C2-C3-C4 -11°; C2-C3-C4-N5 -67°; C3-C4-N5-C6 -88°; C4-N5-C6-O7 -5°; N5-C6-C8-O9 -1° | 4.53 |
| 5 | C1-C2-C3-C4 118°; C2-C3-C4-N5 176°; C3-C4-N5-C6 -81°; C4-N5-C6-O7 -1°; N5-C6-C8-O9 5° | 4.76 |

**C=CCCNC(=O)C[S@](C)=O**

| conformer | shape | relative energy (kJ/mol) |
| --- | --- | --- |
| 1 | C1-C2-C3-C4 -129°; C2-C3-C4-N5 61°; C3-C4-N5-C6 76°; C4-N5-C6-O7 0°; N5-C6-C8-S9 45°; hydrogen bond N5-H···O11 1.95 Å | 0.00 |
| 2 | C1-C2-C3-C4 114°; C2-C3-C4-N5 -61°; C3-C4-N5-C6 -159°; C4-N5-C6-O7 5°; N5-C6-C8-S9 57°; hydrogen bond N5-H···O11 2.04 Å | 2.79 |
| 3 | C1-C2-C3-C4 -119°; C2-C3-C4-N5 -63°; C3-C4-N5-C6 -83°; C4-N5-C6-O7 4°; N5-C6-C8-S9 51°; hydrogen bond N5-H···O11 1.99 Å | 3.82 |
| 4 | C1-C2-C3-C4 -113°; C2-C3-C4-N5 60°; C3-C4-N5-C6 -96°; C4-N5-C6-O7 -12°; N5-C6-C8-S9 -58°; hydrogen bond N5-H···O11 2.05 Å | 4.61 |
| 5 | C1-C2-C3-C4 118°; C2-C3-C4-N5 179°; C3-C4-N5-C6 -158°; C4-N5-C6-O7 6°; N5-C6-C8-S9 55°; hydrogen bond N5-H···O11 1.99 Å | 5.72 |

**C=CCCNC(=O)Cc1ccc(Cl)cc1**

| conformer | shape | relative energy (kJ/mol) |
| --- | --- | --- |
| 1 | C1-C2-C3-C4 -108°; C2-C3-C4-N5 64°; C3-C4-N5-C6 80°; C4-N5-C6-O7 14°; N5-C6-C8-C9 83° | 0.00 |
| 2 | C1-C2-C3-C4 110°; C2-C3-C4-N5 -62°; C3-C4-N5-C6 -75°; C4-N5-C6-O7 -8°; N5-C6-C8-C9 -2° | 2.35 |
| 3 | C1-C2-C3-C4 -117°; C2-C3-C4-N5 58°; C3-C4-N5-C6 -96°; C4-N5-C6-O7 -13°; N5-C6-C8-C9 -98° | 4.44 |
| 4 | C1-C2-C3-C4 -116°; C2-C3-C4-N5 62°; C3-C4-N5-C6 -96°; C4-N5-C6-O7 -10°; N5-C6-C8-C9 -73° | 5.93 |
| 5 | C1-C2-C3-C4 -112°; C2-C3-C4-N5 -57°; C3-C4-N5-C6 -73°; C4-N5-C6-O7 -12°; N5-C6-C8-C9 -70° | 6.48 |

**C=CCCNC(=O)Cc1ccccc1**

| conformer | shape | relative energy (kJ/mol) |
| --- | --- | --- |
| 1 | C1-C2-C3-C4 -105°; C2-C3-C4-N5 62°; C3-C4-N5-C6 117°; C4-N5-C6-O7 9°; N5-C6-C8-C9 30° | 0.00 |
| 2 | C1-C2-C3-C4 -119°; C2-C3-C4-N5 59°; C3-C4-N5-C6 -97°; C4-N5-C6-O7 -10°; N5-C6-C8-C9 -17° | 2.00 |
| 3 | C1-C2-C3-C4 -116°; C2-C3-C4-N5 -61°; C3-C4-N5-C6 -81°; C4-N5-C6-O7 -5°; N5-C6-C8-C9 -25° | 3.75 |
| 4 | C1-C2-C3-C4 -11°; C2-C3-C4-N5 -66°; C3-C4-N5-C6 -80°; C4-N5-C6-O7 -7°; N5-C6-C8-C9 0° | 5.36 |
| 5 | C1-C2-C3-C4 -114°; C2-C3-C4-N5 -178°; C3-C4-N5-C6 -79°; C4-N5-C6-O7 -1°; N5-C6-C8-C9 3° | 5.41 |